Conformers of C[C@H]1C[C@@](Br)(NC(=O)CC(F)F)O1 (calculated, isolated molecules, atoms numbered as in the SMILES, hydrogens last, ±0.1 kcal/mol)

conformer	shape	relative energy (kcal/mol)
1	C3-C4-N6-C7 49°; C4-N6-C7-O8 -7°; N6-C7-C9-C10 134°; C7-C9-C10-F11 173°	0.00
2	C3-C4-N6-C7 -55°; C4-N6-C7-O8 10°; N6-C7-C9-C10 74°; C7-C9-C10-F11 174°	0.89
3	C3-C4-N6-C7 -53°; C4-N6-C7-O8 7°; N6-C7-C9-C10 116°; C7-C9-C10-F11 -69°	1.00
4	C3-C4-N6-C7 -53°; C4-N6-C7-O8 4°; N6-C7-C9-C10 -46°; C7-C9-C10-F11 67°	1.50
5	C3-C4-N6-C7 -64°; C4-N6-C7-O8 -174°; N6-C7-C9-C10 118°; C7-C9-C10-F11 -68°	2.19